**Computed vibrations (gas phase, harmonic)**

COC(=O)C[C@H](N)O, C4H9NO3

Frequencies (harmonic, cm-1): 41, 111, 154, 170, 183, 288, 345, 375, 392, 485, 544, 579, 599, 764, 862, 883, 918, 946, 1035, 1083, 1141, 1173, 1185, 1217, 1247, 1269, 1320, 1410, 1434, 1450, 1469, 1484, 1498, 1508, 1671, 1769, 3069, 3071, 3099, 3129, 3153, 3186, 3508, 3594, 3775
Zero-point energy: 374.3 kJ/mol
Entropy at 298.15 K (vibrations below 60 cm^-1 counted as 60): 384.8 J/(mol K)
Rotational constants (GHz): 4.549, 1.151, 1.122

COC(=O)C[C@H](N)c1ccc([N+](=O)[O-])cc1, C10H12N2O4

Frequencies (harmonic, cm-1): 23, 40, 50, 56, 65, 130, 149, 167, 175, 196, 255, 293, 311, 340, 358, 387, 419, 453, 507, 535, 544, 607, 639, 651, 704, 726, 773, 815, 855, 871, 879, 886, 926, 945, 987, 1006, 1028, 1034, 1058, 1118, 1128, 1135, 1185, 1192, 1199, 1213, 1223, 1235, 1267, 1328, 1345, 1357, 1386, 1389, 1424, 1450, 1453, 1482, 1498, 1508, 1533, 1585, 1649, 1655, 1661, 1786, 2998, 3057, 3068, 3106, 3151, 3182, 3184, 3206, 3233, 3234, 3499, 3584
Zero-point energy: 578.6 kJ/mol
Entropy at 298.15 K (vibrations below 60 cm^-1 counted as 60): 524.8 J/(mol K)
Rotational constants (GHz): 1.652, 0.185, 0.183

CO[C@H](N)CC#N, C4H8N2O

Frequencies (harmonic, cm-1): 79, 94, 150, 212, 287, 341, 360, 400, 429, 515, 708, 806, 830, 896, 972, 1045, 1126, 1151, 1183, 1206, 1222, 1277, 1365, 1378, 1438, 1467, 1479, 1502, 1520, 1669, 2300, 2999, 3020, 3064, 3089, 3144, 3149, 3514, 3618
Zero-point energy: 329.0 kJ/mol
Entropy at 298.15 K (vibrations below 60 cm^-1 counted as 60): 364.9 J/(mol K)
Rotational constants (GHz): 4.705, 1.692, 1.581

COC[C@H](N)[C@H]1CO1, C5H11NO2

Frequencies (harmonic, cm-1): 67, 105, 113, 141, 230, 237, 294, 331, 364, 412, 507, 556, 836, 878, 882, 927, 973, 1001, 1046, 1096, 1139, 1156, 1160, 1177, 1187, 1201, 1237, 1252, 1276, 1291, 1322, 1374, 1433, 1475, 1486, 1500, 1509, 1524, 1535, 1651, 2984, 2993, 2999, 3039, 3056, 3110, 3138, 3142, 3206, 3508, 3594
Zero-point energy: 434.5 kJ/mol
Entropy at 298.15 K (vibrations below 60 cm^-1 counted as 60): 391.8 J/(mol K)
Rotational constants (GHz): 4.462, 1.059, 0.908